# Conformers (computed, isolated molecules, atoms numbered as in the SMILES, hydrogens last, ±0.4 kJ/mol)

## C=Cc1ccnc(C(=O)OC)n1

| conformer | shape | energy above the lowest (kJ/mol) |
| --- | --- | --- |
| 1 | C1-C2-C3-C4 -180°; N6-C7-C8-O9 -179°; C7-C8-O10-C11 180° | 0.0 |
| 2 | C1-C2-C3-C4 180°; N6-C7-C8-O9 1°; C7-C8-O10-C11 -180° | 0.8 |
| 3 | C1-C2-C3-C4 -2°; N6-C7-C8-O9 -179°; C7-C8-O10-C11 179° | 4.2 |
| 4 | C1-C2-C3-C4 4°; N6-C7-C8-O9 0°; C7-C8-O10-C11 -180° | 4.6 |

## FC(F)/C=C/C=C/C=C\Br

| conformer | shape | energy above the lowest (kJ/mol) |
| --- | --- | --- |
| 1 | F1-C2-C4-C5 -121°; C4-C5-C6-C7 179°; C6-C7-C8-C9 180° | 0.0 |
| 2 | F1-C2-C4-C5 -120°; C4-C5-C6-C7 -27°; C6-C7-C8-C9 -180° | 12.7 |
| 3 | F1-C2-C4-C5 -122°; C4-C5-C6-C7 179°; C6-C7-C8-C9 -20° | 16.8 |
| 4 | F1-C2-C4-C5 -120°; C4-C5-C6-C7 -33°; C6-C7-C8-C9 -26° | 29.2 |